# Bond lengths and angles (calculated, isolated molecules, atoms numbered as in the SMILES, hydrogens last)

## CN(C)C/C=C\C(=O)CBr

bond: length (Å)
- C1-N2: 1.452
- N2-C3: 1.453
- N2-C4: 1.456
- C4-C5: 1.496
- C5=C6: 1.341
- C6-C7: 1.473
- C7=O8: 1.216
- C7-C9: 1.514
- C9-Br10: 1.943

angle: value (degrees)
- C1-N2-C3: 109.8
- C1-N2-C4: 110.1
- C3-N2-C4: 110.2
- N2-C4-C5: 110.6
- C4-C5-C6: 127.4
- C5-C6-C7: 123.9
- C6-C7-O8: 123.7
- C6-C7-C9: 116.8
- O8-C7-C9: 119.4
- C7-C9-Br10: 110.2

## CS(=O)(=O)[C@H]1CN[C@H](OC(F)(F)F)SC1

bond: length (Å)
- C1-S2: 1.767
- S2=O3: 1.434
- S2=O4: 1.435
- S2-C5: 1.793
- C5-C6: 1.534
- C6-N7: 1.457
- N7-C8: 1.427
- C8-O9: 1.420
- O9-C10: 1.348
- C10-F11: 1.331
- C10-F12: 1.318
- C10-F13: 1.336
- C8-S14: 1.825
- S14-C15: 1.810
- C15-C5: 1.526

angle: value (degrees)
- C1-S2-O3: 107.5
- C1-S2-O4: 108.2
- C1-S2-C5: 104.5
- O3-S2-O4: 120.1
- O3-S2-C5: 107.5
- O4-S2-C5: 107.9
- S2-C5-C6: 111.1
- S2-C5-C15: 107.1
- C6-C5-C15: 111.8
- C5-C6-N7: 113.6
- C6-N7-C8: 113.0
- N7-C8-O9: 108.7
- N7-C8-S14: 114.8
- O9-C8-S14: 104.6

## C=C/C=C(\COC)C(=O)CN

bond: length (Å)
- C1=C2: 1.340
- C2-C3: 1.450
- C3=C4: 1.349
- C4-C5: 1.500
- C5-O6: 1.417
- O6-C7: 1.410
- C4-C8: 1.486
- C8=O9: 1.217
- C8-C10: 1.528
- C10-N11: 1.447

angle: value (degrees)
- C1-C2-C3: 122.2
- C2-C3-C4: 124.9
- C3-C4-C5: 121.9
- C3-C4-C8: 121.1
- C5-C4-C8: 117.0
- C4-C5-O6: 108.6
- C5-O6-C7: 110.9
- C4-C8-O9: 120.8
- C4-C8-C10: 119.4
- O9-C8-C10: 119.8
- C8-C10-N11: 114.9

## C=C[C@H](O/C=C\CO)c1ccc(Cl)cc1

bond: length (Å)
- C1=C2: 1.330
- C2-C3: 1.498
- C3-O4: 1.424
- O4-C5: 1.369
- C5=C6: 1.332
- C6-C7: 1.494
- C7-O8: 1.425
- C3-C9: 1.514
- C9:C10: 1.389
- C10:C11: 1.392
- C11:C12: 1.386
- C12-Cl13: 1.729
- C12:C14: 1.392
- C14:C15: 1.387
- C15:C9: 1.395

angle: value (degrees)
- C1-C2-C3: 124.7
- C2-C3-O4: 108.6
- C2-C3-C9: 111.5
- O4-C3-C9: 110.1
- C3-O4-C5: 113.0
- O4-C5-C6: 122.3
- C5-C6-C7: 124.0
- C6-C7-O8: 111.1
- C3-C9-C10: 121.4
- C3-C9-C15: 119.4
- C10-C9-C15: 119.2
- C9-C10-C11: 120.8
- C10-C11-C12: 119.0
- C11-C12-Cl13: 119.5

## NS(=O)(=O)[C@H]1CNCN(CC[C@H]2CCc3ccccc3O2)C1

bond: length (Å)
- N1-S2: 1.646
- S2=O3: 1.429
- S2=O4: 1.430
- S2-C5: 1.775
- C5-C6: 1.533
- C6-N7: 1.456
- N7-C8: 1.441
- C8-N9: 1.464
- N9-C10: 1.459
- C10-C11: 1.523
- C11-C12: 1.515
- C12-C13: 1.516
- C13-C14: 1.522
- C14-C15: 1.506
- C15:C16: 1.396
- C16:C17: 1.387
- C17:C18: 1.394
- C18:C19: 1.385
- C19:C20: 1.395
- C20-O21: 1.365
- N9-C22: 1.458
- C22-C5: 1.523
- O21-C12: 1.432
- C20:C15: 1.396

angle: value (degrees)
- N1-S2-O3: 108.0
- N1-S2-O4: 107.3
- N1-S2-C5: 103.0
- O3-S2-O4: 121.4
- O3-S2-C5: 107.2
- O4-S2-C5: 108.4
- S2-C5-C6: 109.6
- S2-C5-C22: 111.6
- C6-C5-C22: 110.3
- C5-C6-N7: 111.1
- C6-N7-C8: 111.6
- N7-C8-N9: 113.2
- C8-N9-C10: 109.9
- C8-N9-C22: 109.2